# Acidities of CC(O)C(C)(C)C, calculated (gas phase, 298.15 K, ±1.8 kJ/mol)

ion formed	atom	deprotonation enthalpy (kJ/mol)
CC([O-])C(C)(C)C	O	1559.1